Conformers, calculated (gas phase, atoms numbered as in the SMILES, hydrogens last, machine-learned potential, ±0.4 kJ/mol)

C=C[C@@H](C[C@H](C=C)S(C)(=O)=O)S(C)(=O)=O:

| conformer | shape | ΔE (kJ/mol) |
| --- | --- | --- |
| 1 | C1-C2-C3-C4 121°; C2-C3-C4-C5 -162°; C3-C4-C5-C6 -162°; C4-C5-C6-C7 119°; C4-C5-S8-C9 -176° | 0.0 |
| 2 | C1-C2-C3-C4 -5°; C2-C3-C4-C5 -78°; C3-C4-C5-C6 -78°; C4-C5-C6-C7 -5°; C4-C5-S8-C9 65° | 3.7 |
| 3 | C1-C2-C3-C4 -7°; C2-C3-C4-C5 -162°; C3-C4-C5-C6 -155°; C4-C5-C6-C7 122°; C4-C5-S8-C9 -172° | 8.0 |
| 4 | C1-C2-C3-C4 121°; C2-C3-C4-C5 -159°; C3-C4-C5-C6 -160°; C4-C5-C6-C7 140°; C4-C5-S8-C9 76° | 11.0 |
| 5 | C1-C2-C3-C4 127°; C2-C3-C4-C5 -67°; C3-C4-C5-C6 69°; C4-C5-C6-C7 115°; C4-C5-S8-C9 -164° | 11.1 |

C=C[C@H](C[C@H](C=C)S(C)(=O)=O)S(C)(=O)=O:

| conformer | shape | ΔE (kJ/mol) |
| --- | --- | --- |
| 1 | C1-C2-C3-C4 -117°; C2-C3-C4-C5 58°; C3-C4-C5-C6 -168°; C4-C5-C6-C7 123°; C4-C5-S8-C9 -180° | 0.0 |
| 2 | C1-C2-C3-C4 -116°; C2-C3-C4-C5 65°; C3-C4-C5-C6 -168°; C4-C5-C6-C7 123°; C4-C5-S8-C9 174° | 5.5 |
| 3 | C1-C2-C3-C4 26°; C2-C3-C4-C5 167°; C3-C4-C5-C6 -60°; C4-C5-C6-C7 117°; C4-C5-S8-C9 -172° | 7.0 |
| 4 | C1-C2-C3-C4 -118°; C2-C3-C4-C5 125°; C3-C4-C5-C6 62°; C4-C5-C6-C7 127°; C4-C5-S8-C9 -168° | 9.0 |
| 5 | C1-C2-C3-C4 -114°; C2-C3-C4-C5 69°; C3-C4-C5-C6 -169°; C4-C5-C6-C7 -21°; C4-C5-S8-C9 164° | 12.1 |

CC(=O)N/C=C/C=C/c1ccc(C#N)cc1:

| conformer | shape | ΔE (kJ/mol) |
| --- | --- | --- |
| 1 | C1-C2-N4-C5 -180°; C2-N4-C5-C6 -180°; C5-C6-C7-C8 180°; C7-C8-C9-C10 -4° | 0.0 |
| 2 | C1-C2-N4-C5 1°; C2-N4-C5-C6 180°; C5-C6-C7-C8 179°; C7-C8-C9-C10 -7° | 6.2 |
| 3 | C1-C2-N4-C5 -178°; C2-N4-C5-C6 0°; C5-C6-C7-C8 180°; C7-C8-C9-C10 -4° | 7.0 |
| 4 | C1-C2-N4-C5 -180°; C2-N4-C5-C6 -178°; C5-C6-C7-C8 27°; C7-C8-C9-C10 -167° | 13.4 |
| 5 | C1-C2-N4-C5 -3°; C2-N4-C5-C6 -16°; C5-C6-C7-C8 179°; C7-C8-C9-C10 -179° | 19.8 |